Computed bond dissociation enthalpy by substituent (gas phase, 298.15 K, machine-learned potential, ±0.5 kcal/mol):

substituent     molecule               product                       bond dissociation enthalpy (kcal/mol)
propargyl       C#CCC(NC(C)C)C(=O)O    C#CC[CH]C(=O)O + CC(C)[NH]    79.6
silyl           CC(C)NC([SiH3])C(=O)O  CC(C)[NH] + O=C(O)[CH][SiH3]  77.1
aminomethyl     CC(C)NC(CN)C(=O)O      CC(C)[NH] + NC[CH]C(=O)O      80.3
cyano           CC(C)NC(C#N)C(=O)O     CC(C)[NH] + N#C[CH]C(=O)O     73.1
difluoromethyl  CC(C)NC(C(=O)O)C(F)F   CC(C)[NH] + O=C(O)[CH]C(F)F   82.1
H               CC(C)NCC(=O)O          CC(C)[NH] + [CH2]C(=O)O       79.6

substituent      molecule                           product                                    bond dissociation enthalpy (kcal/mol)
methylthio       CSc1ccc(Cc2ccccc2)[nH]1            CSc1[c]cc(Cc2ccccc2)[nH]1 + [H]            119.5
mercapto         Sc1ccc(Cc2ccccc2)[nH]1             Sc1[c]cc(Cc2ccccc2)[nH]1 + [H]             119.7
aminomethyl      NCc1ccc(Cc2ccccc2)[nH]1            NCc1[c]cc(Cc2ccccc2)[nH]1 + [H]            119.1
ethyl            CCc1ccc(Cc2ccccc2)[nH]1            CCc1[c]cc(Cc2ccccc2)[nH]1 + [H]            119.1
isopropyl        CC(C)c1ccc(Cc2ccccc2)[nH]1         CC(C)c1[c]cc(Cc2ccccc2)[nH]1 + [H]         118.9
vinyl            C=Cc1ccc(Cc2ccccc2)[nH]1           C=Cc1[c]cc(Cc2ccccc2)[nH]1 + [H]           119.2
phenyl           c1ccc(Cc2ccc(-c3ccccc3)[nH]2)cc1   [c]1cc(Cc2ccccc2)[nH]c1-c1ccccc1 + [H]     118.9
tert-butyl       CC(C)(C)c1ccc(Cc2ccccc2)[nH]1      CC(C)(C)c1[c]cc(Cc2ccccc2)[nH]1 + [H]      118.7
carboxy          O=C(O)c1ccc(Cc2ccccc2)[nH]1        O=C(O)c1[c]cc(Cc2ccccc2)[nH]1 + [H]        120.1
acetoxy          CC(=O)Oc1ccc(Cc2ccccc2)[nH]1       CC(=O)Oc1[c]cc(Cc2ccccc2)[nH]1 + [H]       120.6
acetyl           CC(=O)c1ccc(Cc2ccccc2)[nH]1        CC(=O)c1[c]cc(Cc2ccccc2)[nH]1 + [H]        119.0
cyano            N#Cc1ccc(Cc2ccccc2)[nH]1           N#Cc1[c]cc(Cc2ccccc2)[nH]1 + [H]           120.2
amino            Nc1ccc(Cc2ccccc2)[nH]1             Nc1[c]cc(Cc2ccccc2)[nH]1 + [H]             119.4
ethynyl          C#Cc1ccc(Cc2ccccc2)[nH]1           C#Cc1[c]cc(Cc2ccccc2)[nH]1 + [H]           119.8
fluoro           Fc1ccc(Cc2ccccc2)[nH]1             Fc1[c]cc(Cc2ccccc2)[nH]1 + [H]             121.1
cyclopropyl      c1ccc(Cc2ccc(C3CC3)[nH]2)cc1       [c]1cc(Cc2ccccc2)[nH]c1C1CC1 + [H]         119.1
trifluoromethyl  FC(F)(F)c1ccc(Cc2ccccc2)[nH]1      FC(F)(F)c1[c]cc(Cc2ccccc2)[nH]1 + [H]      120.2
methoxy          COc1ccc(Cc2ccccc2)[nH]1            COc1[c]cc(Cc2ccccc2)[nH]1 + [H]            120.1
hydroxy          Oc1ccc(Cc2ccccc2)[nH]1             Oc1[c]cc(Cc2ccccc2)[nH]1 + [H]             120.1
methyl           Cc1ccc(Cc2ccccc2)[nH]1             Cc1[c]cc(Cc2ccccc2)[nH]1 + [H]             119.2
bromo            Brc1ccc(Cc2ccccc2)[nH]1            Brc1[c]cc(Cc2ccccc2)[nH]1 + [H]            120.4
formyl           O=Cc1ccc(Cc2ccccc2)[nH]1           O=Cc1[c]cc(Cc2ccccc2)[nH]1 + [H]           119.4
nitro            O=[N+]([O-])c1ccc(Cc2ccccc2)[nH]1  O=[N+]([O-])c1[c]cc(Cc2ccccc2)[nH]1 + [H]  121.3
methylsulfonyl   CS(=O)(=O)c1ccc(Cc2ccccc2)[nH]1    CS(=O)(=O)c1[c]cc(Cc2ccccc2)[nH]1 + [H]    120.3
methoxycarbonyl  COC(=O)c1ccc(Cc2ccccc2)[nH]1       COC(=O)c1[c]cc(Cc2ccccc2)[nH]1 + [H]       119.9
chloro           Clc1ccc(Cc2ccccc2)[nH]1            Clc1[c]cc(Cc2ccccc2)[nH]1 + [H]            120.5
carbamoyl        NC(=O)c1ccc(Cc2ccccc2)[nH]1        NC(=O)c1[c]cc(Cc2ccccc2)[nH]1 + [H]        118.5
acetamido        CC(=O)Nc1ccc(Cc2ccccc2)[nH]1       CC(=O)Nc1[c]cc(Cc2ccccc2)[nH]1 + [H]       119.8
hydroxymethyl    OCc1ccc(Cc2ccccc2)[nH]1            OCc1[c]cc(Cc2ccccc2)[nH]1 + [H]            119.1
dimethylamino    CN(C)c1ccc(Cc2ccccc2)[nH]1         CN(C)c1[c]cc(Cc2ccccc2)[nH]1 + [H]         119.3
H                c1ccc(Cc2ccc[nH]2)cc1              [c]1c[nH]c(Cc2ccccc2)c1 + [H]              119.2

substituent      molecule               product                          bond dissociation enthalpy (kcal/mol)
cyano            CC(C)(C#N)CS           [CH2]C(C)(C#N)CS + [H]           103.3
formyl           CC(C)(C=O)CS           [CH2]C(C)(C=O)CS + [H]           101.8
H                CC(C)CS                [CH2]C(C)CS + [H]                101.9
carbamoyl        CC(C)(CS)C(N)=O        [CH2]C(C)(CS)C(N)=O + [H]        102.2
methyl           CC(C)(C)CS             [CH2]C(C)(C)CS + [H]             102.2
tert-butyl       CC(C)(C)C(C)(C)CS      [CH2]C(C)(CS)C(C)(C)C + [H]      101.3
isopropyl        CC(C)C(C)(C)CS         [CH2]C(C)(CS)C(C)C + [H]         101.8
nitro            CC(C)(CS)[N+](=O)[O-]  [CH2]C(C)(CS)[N+](=O)[O-] + [H]  102.9
hydroxy          CC(C)(O)CS             [CH2]C(C)(O)CS + [H]             102.4
vinyl            C=CC(C)(C)CS           [CH2]C(C)(C=C)CS + [H]           102.4
chloro           CC(C)(Cl)CS            [CH2]C(C)(Cl)CS + [H]            101.6
acetamido        CC(=O)NC(C)(C)CS       [CH2]C(C)(CS)NC(C)=O + [H]       103.3
phenyl           CC(C)(CS)c1ccccc1      [CH2]C(C)(CS)c1ccccc1 + [H]      102.3
carboxy          CC(C)(CS)C(=O)O        [CH2]C(C)(CS)C(=O)O + [H]        102.4
benzyl           CC(C)(CS)Cc1ccccc1     [CH2]C(C)(CS)Cc1ccccc1 + [H]     102.3
hydroxymethyl    CC(C)(CO)CS            [CH2]C(C)(CO)CS + [H]            102.2
methoxycarbonyl  COC(=O)C(C)(C)CS       [CH2]C(C)(CS)C(=O)OC + [H]       102.5
methoxy          COC(C)(C)CS            [CH2]C(C)(CS)OC + [H]            102.4
ethyl            CCC(C)(C)CS            [CH2]C(C)(CC)CS + [H]            102.2
mercapto         CC(C)(S)CS             [CH2]C(C)(S)CS + [H]             101.7
bromo            CC(C)(Br)CS            [CH2]C(C)(Br)CS + [H]            99.7
cyclopropyl      CC(C)(CS)C1CC1         [CH2]C(C)(CS)C1CC1 + [H]         101.8
acetoxy          CC(=O)OC(C)(C)CS       [CH2]C(C)(CS)OC(C)=O + [H]       103.2
ethynyl          C#CC(C)(C)CS           C#CC([CH2])(C)CS + [H]           103.5
amino            CC(C)(N)CS             [CH2]C(C)(N)CS + [H]             102.3
acetyl           CC(=O)C(C)(C)CS        [CH2]C(C)(CS)C(C)=O + [H]        101.4
trifluoromethyl  CC(C)(CS)C(F)(F)F      [CH2]C(C)(CS)C(F)(F)F + [H]      103.3
methylsulfonyl   CC(C)(CS)S(C)(=O)=O    [CH2]C(C)(CS)S(C)(=O)=O + [H]    101.3
aminomethyl      CC(C)(CN)CS            [CH2]C(C)(CN)CS + [H]            101.9
dimethylamino    CN(C)C(C)(C)CS         [CH2]C(C)(CS)N(C)C + [H]         102.1
methylthio       CSC(C)(C)CS            [CH2]C(C)(CS)SC + [H]            101.3
fluoro           CC(C)(F)CS             [CH2]C(C)(F)CS + [H]             103.3